**Computed enthalpies of isomers (gas phase, 298.15 K)**

**C6H9NO (±0.8 kJ/mol)**

| isomer | enthalpy above the lowest of these (kJ/mol) |
| --- | --- |
| COC/C=C(/C)C#N | 0.0 |
| COC/C=C(\C)C#N | 7.7 |

**C15H20O2 (±3 kJ/mol)**

| isomer | enthalpy above the lowest of these (kJ/mol) |
| --- | --- |
| CC(=O)O[C@@H]1CCCC[C@H]1Cc1ccccc1 | 0.0 |
| COc1ccc([C@@H]2CC[C@H](CC(C)=O)C2)cc1 | 112.0 |
| C=C[C@@H](O/C=C\c1ccc(OC)cc1)C(C)C | 249.2 |